**Computed bond strengths (isolated molecules, 298.15 K, ±0.6 kcal/mol)**

CNS(=O)(=O)c1cccc(C)c1:

bond: radicals formed | bond dissociation enthalpy (kcal/mol)
- N-S: C[NH] + Cc1cccc([S](=O)=O)c1 | 74.2
- C-S: CN[S](=O)=O + Cc1c[c]ccc1 | 85.2
- C-N: [CH3] + Cc1cccc(S([NH])(=O)=O)c1 | 88.4
- C-H: [CH2]c1cccc(S(=O)(=O)NC)c1 + [H] | 89.9
- C-H: [CH2]NS(=O)(=O)c1cccc(C)c1 + [H] | 95.8
- N-H: C[N]S(=O)(=O)c1cccc(C)c1 + [H] | 100.8
- C-C: CNS(=O)(=O)c1c[c]ccc1 + [CH3] | 104.0
- C-H: CNS(=O)(=O)c1cc[c]c(C)c1 + [H] | 112.9
- C-H: CNS(=O)(=O)c1c[c]cc(C)c1 + [H] | 113.0
- C-H: CNS(=O)(=O)c1[c]c(C)ccc1 + [H] | 114.0
- C-H: CNS(=O)(=O)c1[c]ccc(C)c1 + [H] | 114.5

CNS(=O)(=O)c1cccc(C2CC2)c1:

- N-S: C[NH] + O=[S](=O)c1cccc(C2CC2)c1 | 74.4
- C-S: CN[S](=O)=O + [c]1cccc(C2CC2)c1 | 85.6
- C-N: [CH3] + [NH]S(=O)(=O)c1cccc(C2CC2)c1 | 88.7
- C-H: [CH2]NS(=O)(=O)c1cccc(C2CC2)c1 + [H] | 96.1
- C-H: CNS(=O)(=O)c1cccc([C]2CC2)c1 + [H] | 98.1
- N-H: C[N]S(=O)(=O)c1cccc(C2CC2)c1 + [H] | 102.0
- C-H: CNS(=O)(=O)c1cccc(C2[CH]C2)c1 + [H] | 109.2
- C-H: CNS(=O)(=O)c1cc[c]c(C2CC2)c1 + [H] | 112.7
- C-H: CNS(=O)(=O)c1c[c]cc(C2CC2)c1 + [H] | 113.0
- C-H: CNS(=O)(=O)c1[c]c(C2CC2)ccc1 + [H] | 113.7
- C-C: CNS(=O)(=O)c1c[c]ccc1 + [CH]1CC1 | 113.7
- C-H: CNS(=O)(=O)c1[c]ccc(C2CC2)c1 + [H] | 114.7

CNS(=O)(=O)c1cccc(CN)c1:

- C-N: [CH2]c1cccc(S(=O)(=O)NC)c1 + [NH2] | 73.6
- N-S: C[NH] + NCc1cccc([S](=O)=O)c1 | 74.2
- C-H: CNS(=O)(=O)c1cccc([CH]N)c1 + [H] | 79.5
- C-S: CN[S](=O)=O + NCc1c[c]ccc1 | 85.4
- C-N: [CH3] + [NH]S(=O)(=O)c1cccc(CN)c1 | 88.9
- C-H: [CH2]NS(=O)(=O)c1cccc(CN)c1 + [H] | 95.9
- C-C: CNS(=O)(=O)c1c[c]ccc1 + [CH2]N | 96.1
- N-H: CNS(=O)(=O)c1cccc(C[NH])c1 + [H] | 100.2
- N-H: C[N]S(=O)(=O)c1cccc(CN)c1 + [H] | 100.8
- C-H: CNS(=O)(=O)c1c[c]cc(CN)c1 + [H] | 112.8
- C-H: CNS(=O)(=O)c1cc[c]c(CN)c1 + [H] | 112.9
- C-H: CNS(=O)(=O)c1[c]c(CN)ccc1 + [H] | 114.1
- C-H: CNS(=O)(=O)c1[c]ccc(CN)c1 + [H] | 114.4

CNS(=O)(=O)c1cccc(CO)c1:

- N-S: C[NH] + O=[S](=O)c1cccc(CO)c1 | 74.0
- C-O: [CH2]c1cccc(S(=O)(=O)NC)c1 + [OH] | 81.0
- C-H: CNS(=O)(=O)c1cccc([CH]O)c1 + [H] | 82.2
- C-S: CN[S](=O)=O + OCc1c[c]ccc1 | 84.6
- C-N: [CH3] + [NH]S(=O)(=O)c1cccc(CO)c1 | 88.2
- C-H: [CH2]NS(=O)(=O)c1cccc(CO)c1 + [H] | 95.8
- C-C: CNS(=O)(=O)c1c[c]ccc1 + [CH2]O | 99.2
- N-H: C[N]S(=O)(=O)c1cccc(CO)c1 + [H] | 102.9
- O-H: CNS(=O)(=O)c1cccc(C[O])c1 + [H] | 104.8
- C-H: CNS(=O)(=O)c1c[c]cc(CO)c1 + [H] | 112.9
- C-H: CNS(=O)(=O)c1cc[c]c(CO)c1 + [H] | 113.0
- C-H: CNS(=O)(=O)c1[c]c(CO)ccc1 + [H] | 114.1
- C-H: CNS(=O)(=O)c1[c]ccc(CO)c1 + [H] | 114.4